Reaction energies (computed, isolated molecules, 298.15 K, ±3 kJ/mol):

reaction: type; reaction enthalpy (kJ/mol); Gibbs energy of reaction (kJ/mol)
CC=CC(F)(F)F + C (methane) = CC=CC + FC(F)F (fluoroform): exchange of groups with methane; 29; 25
CC=CC(F)(F)F + C=CC=C (1,3-butadiene) = CC1CC=CCC1C(F)(F)F: Diels-Alder reaction with 1,3-butadiene; -168; -103
CC=CC(F)(F)F + O (water) = CC(O)CC(F)(F)F: addition of water to the C=C bond; -52; -3
CC=CC(F)(F)F + BrBr (bromine) = CC(Br)C(Br)C(F)(F)F: addition of bromine to the C=C bond; -95; -44
CC=CC(F)(F)F + ClCl (chlorine) = FC(F)(F)C=CCCl + Cl (hydrogen chloride): chlorination of a saturated carbon; -108; -105
CC=CC(F)(F)F + Cl (hydrogen chloride) = CC(Cl)CC(F)(F)F: addition of hydrogen chloride to the C=C bond; -65; -18
CC=CC(F)(F)F + [H][H] (hydrogen) = CCCC(F)(F)F: hydrogenation of the C=C bond; -130; -93
CC=CC(F)(F)F + Br (hydrogen bromide) = CC(Br)CC(F)(F)F: addition of hydrogen bromide to the C=C bond; -72; -25
FC(F)(F)c1ccccc1S + C (methane) = Cc1ccccc1S + FC(F)F (fluoroform): exchange of groups with methane; 12; 5
FC(F)(F)c1ccccc1S + ClCl (chlorine) = FC(F)(F)c1ccc(Cl)cc1S + Cl (hydrogen chloride): chlorination of the aromatic ring; -120; -118
FC(F)(F)c1ccccc1S + O[N+](=O)[O-] (nitric acid) = O=[N+]([O-])c1ccc(C(F)(F)F)c(S)c1 + O (water): nitration of the aromatic ring with nitric acid; -117; -112
FC(F)(F)c1ccccc1S + ClCl (chlorine) = FC(F)(F)c1cc(Cl)ccc1S + Cl (hydrogen chloride): chlorination of the aromatic ring; -118; -116
FC(F)(F)c1ccccc1S + O[N+](=O)[O-] (nitric acid) = O=[N+]([O-])c1cccc(S)c1C(F)(F)F + O (water): nitration of the aromatic ring with nitric acid; -80; -72
C1N=NNC1C1CO1 + O (water) = OCC(O)C1CN=NN1: opening of the epoxide with water; -92; -49
C1N=NNC1C1CO1 + ClCl (chlorine) = ClC1OC1C1CN=NN1 + Cl (hydrogen chloride): chlorination of a saturated carbon; -124; -123
C1N=NNC1C1CO1 + ClCl (chlorine) = ClC1(C2CO2)CN=NN1 + Cl (hydrogen chloride): chlorination of a saturated carbon; -130; -128
N#CCOC(=O)CS + ClCl (chlorine) = N#CC(Cl)OC(=O)CS + Cl (hydrogen chloride): chlorination of a saturated carbon; -99; -97
N#CCOC(=O)CS + C (methane) = CC#N (acetonitrile) + COC(=O)CS: exchange of groups with methane; -14; -18
N#CCOC(=O)CS + O (water) = N#CCO + O=C(O)CS: hydrolysis of the C(=O)-O bond; 9; 3
N#CCOC(=O)CS + C (methane) = CC(=O)OCC#N + CS (methanethiol): exchange of groups with methane; 1; -9
N#CCOC(=O)CS + ClCl (chlorine) = N#CCOC(=O)C(S)Cl + Cl (hydrogen chloride): chlorination of a saturated carbon; -101; -98
N#CCOC(=O)CS + O (water) = NC(=O)COC(=O)CS: addition of water to the C≡N bond; -100; -51
CC(=O)NCC#CCBr + Cl (hydrogen chloride) = CC(=O)NCC#CCCl + Br (hydrogen bromide): exchange of bromine for chlorine; 12; 11
CC(=O)NCC#CCBr + O (water) = CC(=O)O (acetic acid) + NCC#CCBr: hydrolysis of the C(=O)-N bond; 18; 12
CC(=O)NCC#CCBr + [H][H] (hydrogen) = CC(=O)NCC=CCBr: hydrogenation of the C#C bond to C=C; -183; -142
CC(=O)NCC#CCBr + ClCl (chlorine) = CC(=O)NCC#CC(Cl)Br + Cl (hydrogen chloride): chlorination of a saturated carbon; -96; -93
CC(=O)NCC#CCBr + N (ammonia) = CC(=O)NCC#CCN + Br (hydrogen bromide): exchange of bromine for amino; 13; 14
CC(=O)NCC#CCBr + C (methane) = CC#CCBr + CNC(C)=O (N-methylacetamide): exchange of groups with methane; 5; -8
CC(=O)NCC#CCBr + ClCl (chlorine) = O=C(CCl)NCC#CCBr + Cl (hydrogen chloride): chlorination of a saturated carbon; -112; -106
CC(=O)NCC#CCBr + C (methane) = CBr (bromomethane) + CC#CCNC(C)=O: exchange of groups with methane; 0; -8
CC(=O)Oc1ccc2ccc(Cl)cc2n1 + ClCl (chlorine) = CC(=O)Oc1nc2cc(Cl)ccc2cc1Cl + Cl (hydrogen chloride): chlorination of the aromatic ring; -114; -111
CC(=O)Oc1ccc2ccc(Cl)cc2n1 + ClCl (chlorine) = CC(=O)Oc1cc(Cl)c2ccc(Cl)cc2n1 + Cl (hydrogen chloride): chlorination of the aromatic ring; -120; -117
CC(=O)Oc1ccc2ccc(Cl)cc2n1 + O[N+](=O)[O-] (nitric acid) = CC(=O)Oc1nc2cc(Cl)ccc2cc1[N+](=O)[O-] + O (water): nitration of the aromatic ring with nitric acid; -103; -95
CC(=O)Oc1ccc2ccc(Cl)cc2n1 + O (water) = CC(=O)O (acetic acid) + Oc1ccc2ccc(Cl)cc2n1: hydrolysis of the C(=O)-O bond; -33; -38
CC(=O)Oc1ccc2ccc(Cl)cc2n1 + O[N+](=O)[O-] (nitric acid) = CC(=O)Oc1ccc2ccc(Cl)c([N+](=O)[O-])c2n1 + O (water): nitration of the aromatic ring with nitric acid; -88; -83
CC(=O)Oc1ccc2ccc(Cl)cc2n1 + ClCl (chlorine) = O=C(CCl)Oc1ccc2ccc(Cl)cc2n1 + Cl (hydrogen chloride): chlorination of a saturated carbon; -94; -90